**Bonds broken and formed (calculated, gas phase, 298.15 K, bond dissociation enthalpies in kJ/mol, machine-learned potential, ±2 kJ/mol)**

COCCC(=O)C(=O)O + chloromethane, CCl → CCOC + O=C(O)C(=O)CCl
Broken: C-C in COCCC(=O)C(=O)O 332.4, C-Cl in chloromethane, CCl 349.7
Formed: C-C in CCOC 364.9, C-Cl in O=C(O)C(=O)CCl 303.0
ΔH = 682.1 - 667.9 = 14.2 kJ/mol